Calculated bonds broken and formed (isolated molecules, 298.15 K, bond dissociation enthalpies in kcal/mol, ±0.5 kcal/mol):

NCC(=O)C=CCF + [H][H] (hydrogen) -> NCC=O + C=CCF: ΔH 0.2 kcal/mol
  broken: C-C in NCC(=O)C=CCF 96.7, H-H in [H][H] (hydrogen) 104.1
  formed: C-H in NCC=O 88.9, C-H in C=CCF 111.7